**Isomers, computed (gas phase, 298.15 K)**

C6H9FO5 (±0.02 eV):

isomer	enthalpy above the lowest of these (eV)
COC(=O)COC(=O)OCCF	0.556
CC(=O)OCOC(=O)OCCF	0.294
O=C(O)CCOC(=O)OCCF	0.000

C8H14Si (±0.018 eV):

isomer	enthalpy above the lowest of these (eV)
C=C(C)/C=C/[C@H]1C[C@H]1[SiH3]	0.696
C=CC1=C[C@H]1[Si](C)(C)C	0.647
C#CC/C=C/[Si](C)(C)C	0.000

C13H23NO4 (±0.012 eV):

isomer	enthalpy above the lowest of these (eV)
C[C@H]1CC[C@H]1OCCO[C@@]1(C(=O)O)CCCN1C	0.112
C[C@H]1CC[C@@H]1OCCO[C@]1(C(=O)O)CCCN1C	0.045
C[C@H]1CC[C@H]1OCCO[C@]1(C(=O)O)CCCN1C	0.031
C[C@H]1CC[C@@H]1OCCO[C@@]1(C(=O)O)CCCN1C	0.000

C15H26OS3 (±0.013 eV):

isomer	enthalpy above the lowest of these (eV)
C1CSC[C@H](CS[C@H]2CCCS[C@@H]3OCCC[C@@H]32)C1	0.075
C1CSC[C@H](CS[C@H]2CCCS[C@H]3OCCC[C@@H]23)C1	0.063
C1CSC[C@H](CS[C@H]2CCCS[C@H]3OCCC[C@H]23)C1	0.000

C5H9NO2 (±0.008 eV):

isomer	enthalpy above the lowest of these (eV)
C[C@H](C[C@@H]1CO1)N=O	0.013
C[C@H](C[C@H]1CO1)N=O	0.000

C15H14N2O2 (±0.04 eV):

isomer	enthalpy above the lowest of these (eV)
COc1cc(O)ccc1C#Cc1cc(N)cc(N)c1	2.201
COCC(=O)c1cncc(/N=C/c2ccccc2)c1	1.904
O=C(O[C@H]1CCc2cncnc2C1)c1ccccc1	0.000

C10H13N3O3 (±0.03 eV):

isomer	enthalpy above the lowest of these (eV)
NCCC(=O)NCc1ccc([N+](=O)[O-])cc1	3.453
N[C@H](C(=O)NCCc1ccccc1)[N+](=O)[O-]	3.343
COC(=O)n1cncc1NC(=O)C1CCC1	1.569
NCc1ccccc1C(=O)NC(=O)NCO	0.000

C5H7BrO2 (±0.008 eV):

isomer	enthalpy above the lowest of these (eV)
CC(=O)O[C@H]1C[C@H]1Br	0.010
CC(=O)O[C@H]1C[C@@H]1Br	0.000